Vibrations (calculated, gas phase, harmonic)

**Cc1ccc2nc3c(c(Cc4ccno4)c2c1)[C@@H](C(=O)O)C3, C17H14N2O3**

Frequencies (harmonic, cm-1): 15, 19, 40, 47, 61, 75, 88, 107, 159, 187, 196, 217, 250, 269, 298, 315, 357, 378, 404, 446, 451, 504, 534, 554, 564, 592, 605, 618, 634, 641, 664, 695, 731, 740, 756, 798, 801, 807, 838, 844, 879, 889, 911, 916, 932, 936, 988, 991, 1007, 1012, 1018, 1045, 1051, 1058, 1066, 1102, 1117, 1141, 1161, 1182, 1200, 1208, 1220, 1232, 1238, 1241, 1289, 1300, 1328, 1343, 1356, 1392, 1396, 1412, 1419, 1448, 1464, 1472, 1487, 1492, 1509, 1518, 1559, 1637, 1642, 1673, 1677, 1819, 3039, 3056, 3084, 3096, 3100, 3103, 3129, 3148, 3176, 3179, 3207, 3252, 3280, 3765
Zero-point energy: 731.4 kJ/mol
Entropy at 298.15 K (vibrations below 60 cm^-1 counted as 60): 583.6 J/(mol K)
Rotational constants (GHz): 0.365, 0.265, 0.170

**CCOc1cccc(C2CC2)c1, C11H14O**

Frequencies (harmonic, cm-1): 57, 58, 114, 117, 156, 202, 239, 258, 343, 350, 370, 441, 470, 538, 617, 628, 705, 729, 779, 794, 831, 839, 866, 875, 887, 927, 931, 979, 982, 1013, 1052, 1075, 1081, 1095, 1117, 1133, 1152, 1184, 1190, 1198, 1208, 1235, 1267, 1311, 1327, 1348, 1402, 1417, 1434, 1476, 1488, 1493, 1510, 1512, 1530, 1537, 1631, 1663, 3014, 3052, 3056, 3133, 3140, 3144, 3147, 3171, 3178, 3184, 3195, 3225, 3230, 3244
Zero-point energy: 587.8 kJ/mol
Entropy at 298.15 K (vibrations below 60 cm^-1 counted as 60): 441.3 J/(mol K)
Rotational constants (GHz): 1.750, 0.512, 0.411

**CC(=O)Nc1c(Cl)c(NC(=O)c2nnno2)cn1C(F)(F)F, C9H6ClF3N6O3**

Frequencies (harmonic, cm-1): 26, 33, 38, 39, 58, 61, 64, 78, 101, 131, 137, 158, 169, 206, 219, 276, 299, 312, 334, 345, 350, 417, 458, 467, 499, 509, 553, 558, 586, 589, 596, 646, 650, 677, 687, 690, 695, 741, 774, 788, 802, 844, 913, 915, 983, 1030, 1044, 1062, 1063, 1093, 1123, 1200, 1223, 1234, 1253, 1293, 1323, 1374, 1396, 1411, 1418, 1422, 1438, 1467, 1477, 1492, 1550, 1578, 1626, 1657, 1771, 1789, 3055, 3128, 3177, 3325, 3574, 3593
Zero-point energy: 455.3 kJ/mol
Entropy at 298.15 K (vibrations below 60 cm^-1 counted as 60): 628.1 J/(mol K)
Rotational constants (GHz): 0.477, 0.134, 0.110

**OCC[C@@H]1CCCCCN1, C8H17NO**

Frequencies (harmonic, cm-1): 63, 92, 129, 150, 219, 274, 286, 309, 354, 379, 448, 493, 524, 563, 682, 756, 768, 811, 858, 865, 883, 932, 950, 974, 1007, 1024, 1057, 1086, 1095, 1122, 1123, 1146, 1179, 1202, 1226, 1246, 1261, 1273, 1315, 1320, 1325, 1362, 1375, 1381, 1394, 1397, 1401, 1403, 1416, 1464, 1480, 1489, 1494, 1497, 1500, 1509, 1516, 1522, 2975, 3002, 3011, 3021, 3023, 3024, 3028, 3040, 3057, 3061, 3070, 3074, 3078, 3082, 3089, 3496, 3618
Zero-point energy: 658.6 kJ/mol
Entropy at 298.15 K (vibrations below 60 cm^-1 counted as 60): 411.8 J/(mol K)
Rotational constants (GHz): 2.406, 0.822, 0.659

**O=C(c1c(O)cnnc1[N+](=O)[O-])[C@@H]1CCCCN1B(O)O, C10H13BN4O6**

Frequencies (harmonic, cm-1): 15, 39, 66, 71, 87, 102, 128, 149, 166, 174, 200, 231, 242, 251, 263, 318, 351, 365, 380, 410, 436, 447, 469, 478, 513, 517, 533, 547, 578, 598, 662, 666, 716, 733, 751, 763, 804, 821, 839, 857, 863, 880, 917, 939, 956, 974, 994, 1019, 1035, 1052, 1059, 1082, 1086, 1123, 1141, 1176, 1206, 1209, 1264, 1274, 1292, 1302, 1319, 1337, 1365, 1368, 1379, 1392, 1396, 1405, 1416, 1418, 1434, 1458, 1482, 1488, 1492, 1500, 1514, 1590, 1608, 1634, 1711, 2967, 3027, 3031, 3033, 3042, 3085, 3092, 3098, 3141, 3206, 3380, 3821, 3885
Zero-point energy: 676.5 kJ/mol
Entropy at 298.15 K (vibrations below 60 cm^-1 counted as 60): 574.8 J/(mol K)
Rotational constants (GHz): 0.492, 0.232, 0.224